## Calculated geometry (gas phase, Å, at the energy minimum)

32
C11H20O
C 0.98 -0.37 1.03
C 1.61 0.27 -0.21
H 0.22 -2.11 -3.42
C -0.11 -1.07 -3.47
C 0.56 1.36 3.79
H -2.76 0.10 -0.86
H 1.10 2.22 4.17
C -0.28 0.35 1.57
H 1.32 1.33 -0.27
H -0.36 1.22 4.36
H 0.75 -1.41 0.84
H -2.06 1.36 1.00
H -0.48 0.58 -2.17
C -1.98 -0.36 -0.25
H 1.94 0.02 -2.30
H 1.64 -1.48 -1.45
C -1.11 -1.22 -1.17
H 0.57 -0.53 -4.13
O 0.31 2.66 1.81
H -1.10 -1.06 -3.92
C -0.13 -0.45 -2.07
H 1.72 -0.38 1.84
H 2.69 0.27 -0.09
H -0.76 -0.32 2.29
H -0.56 -1.97 -0.60
C 1.31 -0.43 -1.54
C 0.20 1.57 2.34
C -1.29 0.77 0.51
H -0.81 1.45 -0.18
H -1.79 -1.79 -1.81
H -2.50 -1.01 0.46
H 1.16 0.45 3.92
SMILES: CC(=O)[C@H]1CCC[C@H](C)CCC1